Conformers (computed, isolated molecules, atoms numbered as in the SMILES, hydrogens last, from a machine-learned potential, ±0.1 kcal/mol):

c1cnc2c(c1)CCCC2:

conformer	shape	energy above the lowest (kcal/mol)
1	differs in other angles	0.00
2	differs in other angles	2.76

c1cnc2c(c1)CCCCCS2:

conformer	shape	energy above the lowest (kcal/mol)
1	differs in other angles	0.00
2	differs in other angles	4.50

c1cnc2c(c1)CCCCS2:

conformer	shape	energy above the lowest (kcal/mol)
1	differs in other angles	0.00
2	differs in other angles	1.16
3	differs in other angles	1.68

c1cnc2c(c1)CCN[C@H]1CCCC[C@H]21:

conformer	shape	energy above the lowest (kcal/mol)
1	N9 on C10 equatorial; C4 on C15 equatorial	0.00
2	N9 on C10 equatorial; C4 on C15 equatorial	1.33
3	differs in other angles	2.64
4	differs in other angles	5.54
5	differs in other angles	6.33

c1cnc2c(c1)CCN[C@H]1CCCC[C@@H]21:

conformer	shape	energy above the lowest (kcal/mol)
1	N9 on C10 axial; C4 on C15 equatorial	0.00
2	N9 on C10 equatorial; C4 on C15 axial	3.12
3	N9 on C10 axial; C4 on C15 equatorial	3.27
4	differs in other angles	6.34

c1cnc2c(c1)CCNC2:

conformer	shape	energy above the lowest (kcal/mol)
1	differs in other angles	0.00
2	differs in other angles	0.26
3	differs in other angles	3.46